Calculated conformers (gas phase, atoms numbered as in the SMILES, hydrogens last, ±0.4 kJ/mol)

**CS/C(O)=C\C(=O)CC(F)(F)F**

| conformer | shape | energy above the lowest (kJ/mol) |
| --- | --- | --- |
| 1 | C1-S2-C3-O4 142°; S2-C3-O4-H16 -18°; C3-C5-C6-O7 -8°; C5-C6-C8-C9 -71°; C6-C8-C9-F10 69° | 0.00 |
| 2 | C1-S2-C3-O4 -140°; S2-C3-O4-H16 17°; C3-C5-C6-O7 5°; C5-C6-C8-C9 74°; C6-C8-C9-F10 173° | 0.10 |
| 3 | C1-S2-C3-O4 0°; S2-C3-O4-H16 -180°; C3-C5-C6-O7 -180°; C5-C6-C8-C9 180°; C6-C8-C9-F10 -62° | 8.50 |

**COC(=O)COC(=O)c1cccc(OC(C)=O)c1**

| conformer | shape | energy above the lowest (kJ/mol) |
| --- | --- | --- |
| 1 | C1-O2-C3-O4 1°; O2-C3-C5-O6 173°; C3-C5-O6-C7 -72°; C5-O6-C7-O8 -5°; O6-C7-C9-C10 -4° | 0.00 |
| 2 | C1-O2-C3-O4 -1°; O2-C3-C5-O6 -173°; C3-C5-O6-C7 73°; C5-O6-C7-O8 4°; O6-C7-C9-C10 -179° | 0.26 |
| 3 | C1-O2-C3-O4 1°; O2-C3-C5-O6 174°; C3-C5-O6-C7 -73°; C5-O6-C7-O8 -4°; O6-C7-C9-C10 -3° | 0.42 |
| 4 | C1-O2-C3-O4 -1°; O2-C3-C5-O6 -173°; C3-C5-O6-C7 72°; C5-O6-C7-O8 5°; O6-C7-C9-C10 -176° | 0.64 |
| 5 | C1-O2-C3-O4 -3°; O2-C3-C5-O6 -11°; C3-C5-O6-C7 -71°; C5-O6-C7-O8 -3°; O6-C7-C9-C10 177° | 2.64 |

**O=C(O)c1cc(C(=O)OC(F)F)c(Br)cn1**

| conformer | shape | energy above the lowest (kJ/mol) |
| --- | --- | --- |
| 1 | O1-C2-O3-H17 180°; O1-C2-C4-C5 0°; C5-C6-C7-O8 148°; C6-C7-O9-C10 177°; C7-O9-C10-F11 -85°; hydrogen bond O3-H···N16 2.02 Å | 0.00 |
| 2 | O1-C2-O3-H17 180°; O1-C2-C4-C5 1°; C5-C6-C7-O8 50°; C6-C7-O9-C10 -179°; C7-O9-C10-F11 87°; hydrogen bond O3-H···N16 2.01 Å | 2.82 |
| 3 | O1-C2-O3-H17 0°; O1-C2-C4-C5 0°; C5-C6-C7-O8 149°; C6-C7-O9-C10 177°; C7-O9-C10-F11 -84° | 10.10 |
| 4 | O1-C2-O3-H17 0°; O1-C2-C4-C5 2°; C5-C6-C7-O8 48°; C6-C7-O9-C10 -179°; C7-O9-C10-F11 89° | 13.24 |
| 5 | O1-C2-O3-H17 180°; O1-C2-C4-C5 1°; C5-C6-C7-O8 93°; C6-C7-O9-C10 180°; C7-O9-C10-F11 60°; hydrogen bond O3-H···N16 2.01 Å | 15.61 |

**NNC(=S)Nc1ccco1**

| conformer | shape | energy above the lowest (kJ/mol) |
| --- | --- | --- |
| 1 | H11-N1-N2-C3 -105°; N1-N2-C3-S4 167°; N2-C3-N5-C6 -178°; C3-N5-C6-C7 2° | 0.00 |
| 2 | H11-N1-N2-C3 56°; N1-N2-C3-S4 1°; N2-C3-N5-C6 0°; C3-N5-C6-C7 -179° | 3.21 |
| 3 | H11-N1-N2-C3 81°; N1-N2-C3-S4 -9°; N2-C3-N5-C6 180°; C3-N5-C6-C7 0° | 10.62 |
| 4 | H11-N1-N2-C3 62°; N1-N2-C3-S4 -179°; N2-C3-N5-C6 -179°; C3-N5-C6-C7 1° | 15.92 |

**C(=N/c1ccnnc1)/c1nncc2ncncc12**

| conformer | shape | energy above the lowest (kJ/mol) |
| --- | --- | --- |
| 1 | C1-N2-C3-C4 58°; N2-C1-C9-N10 -122° | 0.00 |
| 2 | C1-N2-C3-C4 -119°; N2-C1-C9-N10 49° | 5.36 |
| 3 | C1-N2-C3-C4 72°; N2-C1-C9-N10 40° | 8.29 |

**C(=N\c1ccnnc1)/c1nncc2ncncc12**

| conformer | shape | energy above the lowest (kJ/mol) |
| --- | --- | --- |
| 1 | C1-N2-C3-C4 136°; N2-C1-C9-N10 176° | 0.00 |
| 2 | C1-N2-C3-C4 137°; N2-C1-C9-N10 -29° | 27.56 |